# Bonds broken and formed, calculated (isolated molecules, 298.15 K, bond dissociation enthalpies in kJ/mol, ±1.8 kJ/mol)

OC(O)CS + methane, C -> COC(O)CS + hydrogen, [H][H]: ΔH 95.3 kJ/mol
  broken: O-H in OC(O)CS 453.4, C-H in methane, C 438.0
  formed: O-C in COC(O)CS 360.7, H-H in hydrogen, [H][H] 435.4